## Conformers (computed, isolated molecules, atoms numbered as in the SMILES, hydrogens last, from a machine-learned potential, ±0.1 kcal/mol)

### COC(=O)c1cccc2c1CCC2

{"conformer": "1", "shape": "C1-O2-C3-O4 1°; O2-C3-C5-C6 12°", "energy_above_the_lowest_kcal_per_mol": 0.00}
{"conformer": "2", "shape": "C1-O2-C3-O4 0°; O2-C3-C5-C6 -172°", "energy_above_the_lowest_kcal_per_mol": 0.57}

### CC(C)(C)c1cc2ccccc2nc1CO

{"conformer": "1", "shape": "C1-C2-C5-C6 -11°; N13-C14-C15-O16 -16°; C14-C15-O16-H33 15°; hydrogen bond O16-H···N13 1.91 Å", "energy_above_the_lowest_kcal_per_mol": 0.00}
{"conformer": "2", "shape": "C1-C2-C5-C6 -146°; N13-C14-C15-O16 -117°; C14-C15-O16-H33 68°", "energy_above_the_lowest_kcal_per_mol": 4.30}

### CC(=O)[C@H]1NC[C@H]1CN[C@H]1CCN1

{"conformer": "1", "shape": "C1-C2-C4-N5 173°; C6-C7-C8-N9 -69°; C7-C8-N9-C10 176°; C8-N9-C10-C11 -173°", "energy_above_the_lowest_kcal_per_mol": 0.00}
{"conformer": "2", "shape": "C1-C2-C4-N5 160°; C6-C7-C8-N9 172°; C7-C8-N9-C10 47°; C8-N9-C10-C11 175°", "energy_above_the_lowest_kcal_per_mol": 0.38}
{"conformer": "3", "shape": "C1-C2-C4-N5 172°; C6-C7-C8-N9 -62°; C7-C8-N9-C10 -77°; C8-N9-C10-C11 -171°", "energy_above_the_lowest_kcal_per_mol": 0.79}
{"conformer": "4", "shape": "C1-C2-C4-N5 -2°; C6-C7-C8-N9 -146°; C7-C8-N9-C10 -75°; C8-N9-C10-C11 -172°; hydrogen bond N13-H···O3 2.26 Å", "energy_above_the_lowest_kcal_per_mol": 1.91}
{"conformer": "5", "shape": "C1-C2-C4-N5 18°; C6-C7-C8-N9 52°; C7-C8-N9-C10 -117°; C8-N9-C10-C11 179°", "energy_above_the_lowest_kcal_per_mol": 2.14}

### CC(=O)[C@H]1NC[C@H]1CN[C@@H]1CCN1

{"conformer": "1", "shape": "C1-C2-C4-N5 168°; C6-C7-C8-N9 -71°; C7-C8-N9-C10 176°; C8-N9-C10-C11 172°", "energy_above_the_lowest_kcal_per_mol": 0.00}
{"conformer": "2", "shape": "C1-C2-C4-N5 171°; C6-C7-C8-N9 -178°; C7-C8-N9-C10 -178°; C8-N9-C10-C11 -77°", "energy_above_the_lowest_kcal_per_mol": 1.36}
{"conformer": "3", "shape": "C1-C2-C4-N5 11°; C6-C7-C8-N9 -173°; C7-C8-N9-C10 -166°; C8-N9-C10-C11 176°; hydrogen bond N9-H···O3 2.18 Å", "energy_above_the_lowest_kcal_per_mol": 1.92}
{"conformer": "4", "shape": "C1-C2-C4-N5 10°; C6-C7-C8-N9 -72°; C7-C8-N9-C10 -83°; C8-N9-C10-C11 -66°", "energy_above_the_lowest_kcal_per_mol": 2.04}
{"conformer": "5", "shape": "C1-C2-C4-N5 172°; C6-C7-C8-N9 56°; C7-C8-N9-C10 -178°; C8-N9-C10-C11 -74°", "energy_above_the_lowest_kcal_per_mol": 3.73}

### CS(=O)(=O)c1cc(C(=O)O)ccn1

{"conformer": "1", "shape": "C1-S2-C5-C6 -137°; C6-C7-C8-O9 180°; C7-C8-O10-H18 -180°", "energy_above_the_lowest_kcal_per_mol": 0.00}
{"conformer": "2", "shape": "C1-S2-C5-C6 -134°; C6-C7-C8-O9 0°; C7-C8-O10-H18 180°", "energy_above_the_lowest_kcal_per_mol": 0.45}

### C=CC/C=C/C(=C)C(=O)O

{"conformer": "1", "shape": "C1-C2-C3-C4 -7°; C2-C3-C4-C5 119°; C4-C5-C6-C7 -174°; C5-C6-C8-O9 14°; C6-C8-O10-H20 -178°", "energy_above_the_lowest_kcal_per_mol": 0.00}
{"conformer": "2", "shape": "C1-C2-C3-C4 116°; C2-C3-C4-C5 -13°; C4-C5-C6-C7 177°; C5-C6-C8-O9 -5°; C6-C8-O10-H20 179°", "energy_above_the_lowest_kcal_per_mol": 0.04}
{"conformer": "3", "shape": "C1-C2-C3-C4 -116°; C2-C3-C4-C5 -118°; C4-C5-C6-C7 -32°; C5-C6-C8-O9 5°; C6-C8-O10-H20 -180°", "energy_above_the_lowest_kcal_per_mol": 0.26}
{"conformer": "4", "shape": "C1-C2-C3-C4 -117°; C2-C3-C4-C5 -115°; C4-C5-C6-C7 32°; C5-C6-C8-O9 -4°; C6-C8-O10-H20 180°", "energy_above_the_lowest_kcal_per_mol": 0.30}
{"conformer": "5", "shape": "C1-C2-C3-C4 12°; C2-C3-C4-C5 -116°; C4-C5-C6-C7 31°; C5-C6-C8-O9 -4°; C6-C8-O10-H20 -180°", "energy_above_the_lowest_kcal_per_mol": 0.47}